# Conformers (computed, gas phase, atoms numbered as in the SMILES, hydrogens last, machine-learned potential, ±0.1 kcal/mol)

## CC(=O)Nc1ccc2nc(S)[nH]c2c1

conformer	shape	ΔE (kcal/mol)
1	C1-C2-N4-C5 178°; C2-N4-C5-C6 -178°; N9-C10-S11-H21 -2°	0.00
2	C1-C2-N4-C5 -178°; C2-N4-C5-C6 179°; N9-C10-S11-H21 178°	1.41
3	C1-C2-N4-C5 -176°; C2-N4-C5-C6 -4°; N9-C10-S11-H21 -1°	2.10
4	C1-C2-N4-C5 -176°; C2-N4-C5-C6 -4°; N9-C10-S11-H21 -178°	3.68
5	C1-C2-N4-C5 0°; C2-N4-C5-C6 180°; N9-C10-S11-H21 0°	4.93

## C=C[C@H](O)N/C=C\B(O)O

conformer	shape	ΔE (kcal/mol)
1	C1-C2-C3-O4 -6°; C2-C3-O4-H15 -66°; C2-C3-N5-C6 -167°; C3-N5-C6-C7 -164°; C6-C7-B8-O9 -179°; hydrogen bond N5-H···O10 2.05 Å	0.00
2	C1-C2-C3-O4 1°; C2-C3-O4-H15 -174°; C2-C3-N5-C6 -155°; C3-N5-C6-C7 -162°; C6-C7-B8-O9 -180°; hydrogen bond N5-H···O10 2.07 Å	0.23
3	C1-C2-C3-O4 141°; C2-C3-O4-H15 -179°; C2-C3-N5-C6 60°; C3-N5-C6-C7 -177°; C6-C7-B8-O9 179°; hydrogen bond N5-H···O10 2.04 Å	1.07
4	C1-C2-C3-O4 148°; C2-C3-O4-H15 -61°; C2-C3-N5-C6 63°; C3-N5-C6-C7 158°; C6-C7-B8-O9 0°; hydrogen bond N5-H···O9 2.05 Å	2.03

## C=C(COC)CO/C=C\C#N

conformer	shape	ΔE (kcal/mol)
1	C1-C2-C3-O4 -131°; C2-C3-O4-C5 -175°; C1-C2-C6-O7 -9°; C2-C6-O7-C8 -79°; C6-O7-C8-C9 1°	0.00
2	C1-C2-C3-O4 -126°; C2-C3-O4-C5 71°; C1-C2-C6-O7 -8°; C2-C6-O7-C8 -79°; C6-O7-C8-C9 1°	0.24
3	C1-C2-C3-O4 -127°; C2-C3-O4-C5 -169°; C1-C2-C6-O7 -125°; C2-C6-O7-C8 71°; C6-O7-C8-C9 -163°	0.46
4	C1-C2-C3-O4 -125°; C2-C3-O4-C5 69°; C1-C2-C6-O7 -122°; C2-C6-O7-C8 -175°; C6-O7-C8-C9 -2°	0.92
5	C1-C2-C3-O4 -129°; C2-C3-O4-C5 -172°; C1-C2-C6-O7 -126°; C2-C6-O7-C8 -167°; C6-O7-C8-C9 176°	0.92

## C=C[C@H](S/C=C/c1ccc(C#N)cc1)S(C)(=O)=O

conformer	shape	ΔE (kcal/mol)
1	C1-C2-C3-S4 -2°; C2-C3-S4-C5 159°; C3-S4-C5-C6 -146°; C5-C6-C7-C8 -166°; C2-C3-S15-C16 66°	0.00
2	C1-C2-C3-S4 -10°; C2-C3-S4-C5 -58°; C3-S4-C5-C6 161°; C5-C6-C7-C8 177°; C2-C3-S15-C16 -174°	0.56
3	C1-C2-C3-S4 -118°; C2-C3-S4-C5 -50°; C3-S4-C5-C6 144°; C5-C6-C7-C8 170°; C2-C3-S15-C16 -58°	1.15
4	C1-C2-C3-S4 -123°; C2-C3-S4-C5 161°; C3-S4-C5-C6 -144°; C5-C6-C7-C8 12°; C2-C3-S15-C16 -65°	1.20

## C=C[C@H](S/C=C\c1ccc(C#N)cc1)S(C)(=O)=O

conformer	shape	ΔE (kcal/mol)
1	C1-C2-C3-S4 -2°; C2-C3-S4-C5 158°; C3-S4-C5-C6 -160°; C5-C6-C7-C8 -30°; C2-C3-S15-C16 67°	0.00
2	C1-C2-C3-S4 -126°; C2-C3-S4-C5 -61°; C3-S4-C5-C6 179°; C5-C6-C7-C8 161°; C2-C3-S15-C16 173°	1.03
3	C1-C2-C3-S4 -125°; C2-C3-S4-C5 -64°; C3-S4-C5-C6 -167°; C5-C6-C7-C8 -26°; C2-C3-S15-C16 172°	1.09
4	C1-C2-C3-S4 -123°; C2-C3-S4-C5 161°; C3-S4-C5-C6 -164°; C5-C6-C7-C8 -24°; C2-C3-S15-C16 -63°	1.14
5	C1-C2-C3-S4 -115°; C2-C3-S4-C5 -49°; C3-S4-C5-C6 -111°; C5-C6-C7-C8 -53°; C2-C3-S15-C16 177°	2.23

## c1nsc2c1[C@H]1CCN[C@H]1C2

conformer	shape	ΔE (kcal/mol)
1	differs in other angles	0.00
2	differs in other angles	0.60
3	differs in other angles	0.64